Computed proton affinities of c1ccc(C2CCN(c3ccccc3)CC2)cc1 (gas phase, 298.15 K, ±3 kJ/mol)

| ion formed | atom | proton affinity (kJ/mol) |
| --- | --- | --- |
| c1ccc(C2CC[NH+](c3ccccc3)CC2)cc1 | N | 965.4 |